Conformers (computed, isolated molecules, atoms numbered as in the SMILES, hydrogens last, ±0.4 kJ/mol)

CO[C@]1([Si](C)(C)C)CCC[C@H](Br)[C@H]1Br:

conformer: shape | ΔE (kJ/mol)
1: C1-O2-C3-Si4 -173°; O2-C3-Si4-C5 31°; O2 on C3 equatorial; Si4 on C3 axial; Br12 on C11 equatorial; Br14 on C13 equatorial | 0.00
2: C1-O2-C3-Si4 -62°; O2-C3-Si4-C5 88°; O2 on C3 axial; Si4 on C3 equatorial; Br12 on C11 axial; Br14 on C13 axial | 0.46
3: C1-O2-C3-Si4 71°; O2-C3-Si4-C5 145°; O2 on C3 equatorial; Si4 on C3 axial; Br12 on C11 equatorial; Br14 on C13 equatorial | 4.56
4: C1-O2-C3-Si4 97°; O2-C3-Si4-C5 -47°; O2 on C3 axial; Si4 on C3 equatorial; Br12 on C11 axial; Br14 on C13 axial | 8.00
5: C1-O2-C3-Si4 -87°; O2-C3-Si4-C5 39°; O2 on C3 equatorial; Si4 on C3 axial; Br12 on C11 equatorial; Br14 on C13 equatorial | 13.54

CO[C@]1([Si](C)(C)C)CCC[C@@H](Br)[C@H]1Br:

1: C1-O2-C3-Si4 -68°; O2-C3-Si4-C5 -145°; O2 on C3 axial; Si4 on C3 equatorial; Br12 on C11 equatorial; Br14 on C13 axial | 0.00
2: C1-O2-C3-Si4 86°; O2-C3-Si4-C5 -160°; O2 on C3 axial; Si4 on C3 equatorial; Br12 on C11 equatorial; Br14 on C13 axial | 7.71
3: C1-O2-C3-Si4 -178°; O2-C3-Si4-C5 -165° | 33.83